Computed electron affinities of radicals (isolated molecules, 298.15 K, ±0.6 kcal/mol)

radical                        anion                           electron affinity (kcal/mol)
[CH2]C(=O)Nc1ccc2ccc(CO)nc2c1  [CH2-]C(=O)Nc1ccc2ccc(CO)nc2c1  52.6
CC(=O)[N]c1ccc2ccc(CO)nc2c1    CC(=O)[N-]c1ccc2ccc(CO)nc2c1    69.6
CC(=O)Nc1ccc2ccc(C[O])nc2c1    CC(=O)Nc1ccc2ccc(C[O-])nc2c1    54.7
CC(C)([NH])CC=O                CC(C)([NH-])CC=O                30.5
CC(C)(N)[CH]C=O                CC(C)(N)[CH-]C=O                47.1